Calculated conformers (gas phase, atoms numbered as in the SMILES, hydrogens last, ±0.4 kJ/mol):

**CS(=O)(=O)/C=C\[C@H](O)Br**

{"conformer": "1", "shape": "C1-S2-C5-C6 -82°; C5-C6-C7-O8 13°; C6-C7-O8-H16 -53°; hydrogen bond O8-H···O3 1.77 Å", "energy_above_the_lowest_kj_per_mol": 0.00}
{"conformer": "2", "shape": "C1-S2-C5-C6 94°; C5-C6-C7-O8 45°; C6-C7-O8-H16 -48°; hydrogen bond O8-H···O4 1.70 Å", "energy_above_the_lowest_kj_per_mol": 0.21}
{"conformer": "3", "shape": "C1-S2-C5-C6 -93°; C5-C6-C7-O8 -149°; C6-C7-O8-H16 172°", "energy_above_the_lowest_kj_per_mol": 3.74}
{"conformer": "4", "shape": "C1-S2-C5-C6 115°; C5-C6-C7-O8 -137°; C6-C7-O8-H16 179°", "energy_above_the_lowest_kj_per_mol": 9.97}

**O/N=C(/CB(O)O)c1ccc(Cl)cc1**

{"conformer": "1", "shape": "H15-O1-N2-C3 176°; N2-C3-C4-B5 -16°; C3-C4-B5-O6 -170°; C4-B5-O6-H18 -179°; C4-B5-O7-H19 -1°; hydrogen bond O7-H···N2 1.90 Å", "energy_above_the_lowest_kj_per_mol": 0.00}
{"conformer": "2", "shape": "H15-O1-N2-C3 -179°; N2-C3-C4-B5 -79°; C3-C4-B5-O6 39°; C4-B5-O6-H18 -1°; C4-B5-O7-H19 1°", "energy_above_the_lowest_kj_per_mol": 16.39}
{"conformer": "3", "shape": "H15-O1-N2-C3 177°; N2-C3-C4-B5 -114°; C3-C4-B5-O6 149°; C4-B5-O6-H18 -3°; C4-B5-O7-H19 1°", "energy_above_the_lowest_kj_per_mol": 21.10}
{"conformer": "4", "shape": "H15-O1-N2-C3 177°; N2-C3-C4-B5 -112°; C3-C4-B5-O6 17°; C4-B5-O6-H18 179°; C4-B5-O7-H19 -178°", "energy_above_the_lowest_kj_per_mol": 25.72}
{"conformer": "5", "shape": "H15-O1-N2-C3 177°; N2-C3-C4-B5 -111°; C3-C4-B5-O6 -166°; C4-B5-O6-H18 -177°; C4-B5-O7-H19 180°", "energy_above_the_lowest_kj_per_mol": 25.78}